Proton affinities, computed (isolated molecules, 298.15 K, ±2 kJ/mol)

COCC(CO)C1CC1:

ion formed         atom  proton affinity (kJ/mol)
C[OH+]CC(CO)C1CC1  O     881

COCC(CO)CO:

ion formed       atom  proton affinity (kJ/mol)
COCC(CO)C[OH2+]  O     894
C[OH+]CC(CO)CO   O     882

COCC(F)CO:

ion formed     atom  proton affinity (kJ/mol)
C[OH+]CC(F)CO  O     853

COCC([SiH3])CO:

ion formed          atom  proton affinity (kJ/mol)
C[OH+]CC([SiH3])CO  O     879

COCCC(CN)CO:

ion formed        atom  proton affinity (kJ/mol)
COCCC(C[NH3+])CO  N     991

COc1ccc(C(C)CO)cc1:

ion formed               atom  proton affinity (kJ/mol)
COc1ccc(C(C)C[OH2+])cc1  O     828
C[OH+]c1ccc(C(C)CO)cc1   O     796

COc1ccc(C(CO)CCF)cc1:

ion formed                 atom  proton affinity (kJ/mol)
COc1ccc(C(C[OH2+])CCF)cc1  O     849
C[OH+]c1ccc(C(CO)CCF)cc1   O     796

COc1ccc(CC(CO)OC)cc1:

ion formed                 atom  proton affinity (kJ/mol)
COc1ccc(CC(CO)[OH+]C)cc1   O     869
COc1ccc(CC(C[OH2+])OC)cc1  O     864
COC(CO)Cc1ccc([OH+]C)cc1   O     798